**Conformers, computed (isolated molecules, atoms numbered as in the SMILES, hydrogens last, from a machine-learned potential, ±0.4 kJ/mol)**

**CC(C)N(O)c1noc(C(F)(F)F)n1**

conformer: shape, relative energy (kJ/mol)
1: C1-C2-N4-O5 58°; C2-N4-O5-H22 124°; C2-N4-C6-N7 145°; O8-C9-C10-F11 54°, 0.0
2: C1-C2-N4-O5 -57°; C2-N4-O5-H22 -126°; C2-N4-C6-N7 -145°; O8-C9-C10-F11 -71°, 0.1
3: C1-C2-N4-O5 -55°; C2-N4-O5-H22 -128°; C2-N4-C6-N7 19°; O8-C9-C10-F11 -70°, 0.6
4: C1-C2-N4-O5 165°; C2-N4-O5-H22 -129°; C2-N4-C6-N7 18°; O8-C9-C10-F11 -179°, 8.1

**CC(C)N(O)c1nsc(OC[C@H]2C[C@H]3[C@@H](C=O)C[C@@]3(F)CO2)n1**

1: C1-C2-N4-O5 153°; C2-N4-O5-H31 144°; C2-N4-C6-N7 -141°; S8-C9-O10-C11 178°; C9-O10-C11-C12 77°; hydrogen bond O5-H···N7 1.92 Å, 0.0
2: C1-C2-N4-O5 -55°; C2-N4-O5-H31 -135°; C2-N4-C6-N7 19°; S8-C9-O10-C11 -179°; C9-O10-C11-C12 -178°, 3.4
3: C1-C2-N4-O5 -68°; C2-N4-O5-H31 133°; C2-N4-C6-N7 -19°; S8-C9-O10-C11 179°; C9-O10-C11-C12 -177°; C11 on C12 equatorial; C15 on C14 axial; C18 on C19 axial; F20 on C19 equatorial, 4.0
4: C1-C2-N4-O5 63°; C2-N4-O5-H31 -133°; C2-N4-C6-N7 139°; S8-C9-O10-C11 177°; C9-O10-C11-C12 -174°; hydrogen bond O5-H···N7 1.93 Å, 4.4
5: C1-C2-N4-O5 69°; C2-N4-O5-H31 -134°; C2-N4-C6-N7 20°; S8-C9-O10-C11 -178°; C9-O10-C11-C12 175°, 5.9

**CC(C)N1[C@H](N)[C@]2(C(=O)O)S[C@@H](OC(F)(F)F)C[C@H]12**

1: C1-C2-N4-C5 -170°; N4-C5-N6-H28 175°; C5-C7-C8-O9 102°; C7-C8-O10-H30 180°; S11-C12-O13-C14 -89°, 0.0
2: C1-C2-N4-C5 -170°; N4-C5-N6-H28 175°; C5-C7-C8-O9 -36°; C7-C8-O10-H30 178°; S11-C12-O13-C14 -89°, 2.2
3: C1-C2-N4-C5 -46°; N4-C5-N6-H28 -64°; C5-C7-C8-O9 101°; C7-C8-O10-H30 180°; S11-C12-O13-C14 -90°, 7.8
4: C1-C2-N4-C5 -173°; N4-C5-N6-H28 75°; C5-C7-C8-O9 -11°; C7-C8-O10-H30 -178°; S11-C12-O13-C14 -88°, 8.2
5: C1-C2-N4-C5 80°; N4-C5-N6-H28 -63°; C5-C7-C8-O9 -40°; C7-C8-O10-H30 178°; S11-C12-O13-C14 -89°, 10.3